**Conformers (computed, gas phase, atoms numbered as in the SMILES, hydrogens last, ±0.1 kcal/mol)**

C=CCC/C(O)=C\OC

conformer: shape, energy above the lowest (kcal/mol)
1: C1-C2-C3-C4 -117°; C2-C3-C4-C5 69°; C3-C4-C5-O6 -68°; C4-C5-O6-H17 41°; C5-C7-O8-C9 -145°, 0.00
2: C1-C2-C3-C4 -118°; C2-C3-C4-C5 -175°; C3-C4-C5-O6 73°; C4-C5-O6-H17 -175°; C5-C7-O8-C9 -132°, 0.42
3: C1-C2-C3-C4 -120°; C2-C3-C4-C5 180°; C3-C4-C5-O6 -72°; C4-C5-O6-H17 175°; C5-C7-O8-C9 132°, 0.47
4: C1-C2-C3-C4 7°; C2-C3-C4-C5 70°; C3-C4-C5-O6 58°; C4-C5-O6-H17 -176°; C5-C7-O8-C9 -133°, 0.48
5: C1-C2-C3-C4 -9°; C2-C3-C4-C5 -72°; C3-C4-C5-O6 -60°; C4-C5-O6-H17 180°; C5-C7-O8-C9 -142°, 0.55

C=CCC/C(O)=C/c1ccc(Cl)cc1

1: C1-C2-C3-C4 116°; C2-C3-C4-C5 -63°; C3-C4-C5-O6 -61°; C4-C5-O6-H22 171°; C5-C7-C8-C9 -44°, 0.00
2: C1-C2-C3-C4 -118°; C2-C3-C4-C5 -62°; C3-C4-C5-O6 -61°; C4-C5-O6-H22 -173°; C5-C7-C8-C9 44°, 0.17
3: C1-C2-C3-C4 117°; C2-C3-C4-C5 178°; C3-C4-C5-O6 -63°; C4-C5-O6-H22 -173°; C5-C7-C8-C9 43°, 0.18
4: C1-C2-C3-C4 -113°; C2-C3-C4-C5 -178°; C3-C4-C5-O6 -61°; C4-C5-O6-H22 -174°; C5-C7-C8-C9 -136°, 0.35
5: C1-C2-C3-C4 -119°; C2-C3-C4-C5 -179°; C3-C4-C5-O6 180°; C4-C5-O6-H22 -173°; C5-C7-C8-C9 43°, 0.72

C=CCC/C(O)=C\c1ccc(Cl)cc1

1: C1-C2-C3-C4 -118°; C2-C3-C4-C5 -59°; C3-C4-C5-O6 -61°; C4-C5-O6-H22 179°; C5-C7-C8-C9 -44°, 0.00
2: C1-C2-C3-C4 119°; C2-C3-C4-C5 178°; C3-C4-C5-O6 -73°; C4-C5-O6-H22 177°; C5-C7-C8-C9 144°, 0.09
3: C1-C2-C3-C4 -116°; C2-C3-C4-C5 -179°; C3-C4-C5-O6 -71°; C4-C5-O6-H22 178°; C5-C7-C8-C9 -41°, 0.31
4: C1-C2-C3-C4 -123°; C2-C3-C4-C5 63°; C3-C4-C5-O6 64°; C4-C5-O6-H22 -177°; C5-C7-C8-C9 -53°, 0.53
5: C1-C2-C3-C4 8°; C2-C3-C4-C5 69°; C3-C4-C5-O6 50°; C4-C5-O6-H22 180°; C5-C7-C8-C9 -46°, 0.77

C=CCC/C(O)=C/c1ccc(F)cc1

1: C1-C2-C3-C4 -116°; C2-C3-C4-C5 64°; C3-C4-C5-O6 61°; C4-C5-O6-H22 -172°; C5-C7-C8-C9 -134°, 0.00
2: C1-C2-C3-C4 -119°; C2-C3-C4-C5 -61°; C3-C4-C5-O6 -60°; C4-C5-O6-H22 -174°; C5-C7-C8-C9 -137°, 0.14
3: C1-C2-C3-C4 118°; C2-C3-C4-C5 178°; C3-C4-C5-O6 -64°; C4-C5-O6-H22 -174°; C5-C7-C8-C9 -135°, 0.16
4: C1-C2-C3-C4 -115°; C2-C3-C4-C5 -178°; C3-C4-C5-O6 -63°; C4-C5-O6-H22 -174°; C5-C7-C8-C9 -134°, 0.30
5: C1-C2-C3-C4 119°; C2-C3-C4-C5 179°; C3-C4-C5-O6 -179°; C4-C5-O6-H22 173°; C5-C7-C8-C9 -46°, 0.70